Reaction enthalpies from bond strengths, computed (isolated molecules, 298.15 K, bond dissociation enthalpies in kJ/mol, machine-learned potential, ±2 kJ/mol)

NCc1cccc([N+](=O)[O-])n1 + BrBr (bromine) -> NCc1ccc(Br)c([N+](=O)[O-])n1 + Br (hydrogen bromide)
Broken: C-H in NCc1cccc([N+](=O)[O-])n1 483.4, Br-Br in BrBr (bromine) 192.5
Formed: C-Br in NCc1ccc(Br)c([N+](=O)[O-])n1 330.5, H-Br in Br (hydrogen bromide) 364.7
ΔH = 675.9 - 695.2 = -19.3 kJ/mol